# Electron affinities of radicals (computed, gas phase, 298.15 K, from a machine-learned potential, ±0.6 kcal/mol)

radical: anion; electron affinity (kcal/mol)
CC(C)C([O])(O)Cc1ccc(C(F)(F)F)cc1: CC(C)C([O-])(O)Cc1ccc(C(F)(F)F)cc1; 69.9